# Calculated bonds broken and formed (gas phase, 298.15 K, bond dissociation enthalpies in kcal/mol, ±0.5 kcal/mol)

CC(=O)OCC(=O)Br + chloromethane (CCl) -> bromomethane (CBr) + CC(=O)OCC(=O)Cl
Broken: Br-C in CC(=O)OCC(=O)Br 69.4, C-Cl in chloromethane (CCl) 83.6
Formed: Br-C in bromomethane (CBr) 70.2, C-Cl in CC(=O)OCC(=O)Cl 84.2
ΔH = 153.0 - 154.4 = -1.4 kcal/mol

Oc1ncc(Cl)nn1 + chlorine (ClCl) -> Oc1nnc(Cl)c(Cl)n1 + hydrogen chloride (Cl)
Broken: C-H in Oc1ncc(Cl)nn1 107.0, Cl-Cl in chlorine (ClCl) 57.8
Formed: C-Cl in Oc1nnc(Cl)c(Cl)n1 90.1, H-Cl in hydrogen chloride (Cl) 103.0
ΔH = 164.8 - 193.1 = -28.3 kcal/mol